Enthalpies of homolysis (computed, isolated molecules, 298.15 K, ±0.02 eV)

CSC(CCC(C)C)CC(N)=O:

| bond | radicals formed | enthalpy of homolysis (eV) |
| --- | --- | --- |
| N-H | CSC(CCC(C)C)CC([NH])=O + hydrogen atom, [H] | 4.791 |
| C-H | [CH2]C(C)CCC(CC(N)=O)SC + hydrogen atom, [H] | 4.385 |
| C-N | CSC(C[C]=O)CCC(C)C + amino radical, [NH2] | 4.315 |
| C-H | CSC(C[CH]C(C)C)CC(N)=O + hydrogen atom, [H] | 4.292 |
| C-H | CSC([CH]CC(C)C)CC(N)=O + hydrogen atom, [H] | 4.240 |
| C-H | CSC(CC[C](C)C)CC(N)=O + hydrogen atom, [H] | 4.160 |
| C-H | CSC([CH]C(N)=O)CCC(C)C + hydrogen atom, [H] | 4.088 |
| C-H | [CH2]SC(CCC(C)C)CC(N)=O + hydrogen atom, [H] | 4.048 |
| C-H | CS[C](CCC(C)C)CC(N)=O + hydrogen atom, [H] | 4.000 |
| C-C | [CH2]C(CC(N)=O)SC + [CH2]C(C)C | 3.834 |
| C-C | C[CH]CCC(CC(N)=O)SC + methyl radical, [CH3] | 3.799 |
| C-C | [CH2]CC(CC(N)=O)SC + isopropyl radical, C[CH]C | 3.772 |
| C-C | [CH2]C(CCC(C)C)SC + N[C]=O | 3.760 |
| C-C | CS[CH]CC(N)=O + [CH2]CC(C)C | 3.522 |
| C-C | CS[CH]CCC(C)C + [CH2]C(N)=O | 3.437 |
| C-S | methyl radical, [CH3] + CC(C)CCC([S])CC(N)=O | 3.182 |
| C-S | C[S] + CC(C)CC[CH]CC(N)=O | 3.139 |

Nc1ccc([N+](=O)[O-])cc1[N+](=O)[O-]:

| bond | radicals formed | enthalpy of homolysis (eV) |
| --- | --- | --- |
| C-H | Nc1ccc([N+](=O)[O-])[c]c1[N+](=O)[O-] + hydrogen atom, [H] | 5.110 |
| C-H | Nc1c[c]c([N+](=O)[O-])cc1[N+](=O)[O-] + hydrogen atom, [H] | 5.026 |
| C-H | Nc1[c]cc([N+](=O)[O-])cc1[N+](=O)[O-] + hydrogen atom, [H] | 4.963 |
| C-N | amino radical, [NH2] + O=[N+]([O-])c1[c]ccc([N+](=O)[O-])c1 | 4.853 |
| N-H | [NH]c1ccc([N+](=O)[O-])cc1[N+](=O)[O-] + hydrogen atom, [H] | 4.318 |
| C-N | Nc1cc[c]cc1[N+](=O)[O-] + O=[N+][O-] | 3.245 |
| C-N | Nc1[c]cc([N+](=O)[O-])cc1 + O=[N+][O-] | 3.213 |